# Computed geometry and vibrations of CC(C)c1cc(C2CC2)[nH]n1, C9H14N2 (gas phase, Å, at the energy minimum)

Frequencies (harmonic, cm-1): 18, 30, 88, 126, 170, 226, 235, 272, 306, 346, 428, 448, 501, 517, 580, 680, 708, 736, 799, 812, 836, 901, 914, 933, 941, 975, 994, 1032, 1057, 1065, 1084, 1104, 1132, 1141, 1161, 1179, 1206, 1206, 1227, 1274, 1337, 1353, 1398, 1401, 1419, 1450, 1470, 1473, 1494, 1496, 1501, 1510, 1516, 1532, 1626, 3029, 3032, 3058, 3101, 3108, 3117, 3119, 3149, 3154, 3158, 3238, 3251, 3259, 3684
Zero-point energy: 137.0 kcal/mol
Entropy at 298.15 K (vibrations below 60 cm^-1 counted as 60): 434.5 J/(mol K)
Rotational constants (GHz): 2.445, 0.588, 0.547

25
C9H14N2
H -1.6753 -3.0112 2.5429
H -0.7036 -0.0630 -2.9781
H -0.2730 3.1082 -0.9781
C -0.5230 -1.2918 3.3570
H -1.0547 -0.7551 -0.5323
N 1.8060 0.7748 0.0731
H -0.2627 -1.8247 4.2584
N 1.6241 -0.0608 1.1154
H 2.3091 -0.0886 1.8470
H -0.6683 -0.2285 3.4715
H 0.1618 1.0243 -4.0613
C 0.5683 1.3666 -1.9630
C -0.5124 2.4344 -1.7994
H -0.6118 3.0224 -2.7121
H 1.5224 1.8623 -2.1498
C -0.1257 -0.3837 -0.1369
H -1.4778 1.9717 -1.5883
C 0.7399 0.5853 -0.6976
H 1.0182 -0.3071 -3.2728
C -1.3608 -2.0010 2.3340
C 0.0964 -1.7654 2.0632
C 0.2462 0.4493 -3.1392
H -2.0637 -1.4062 1.7715
C 0.4798 -0.7805 1.0358
H 0.7405 -2.6315 2.1391